Reaction enthalpies from bond strengths (computed, isolated molecules, 298.15 K, bond dissociation enthalpies in kJ/mol, ±1.9 kJ/mol):

O=S1(=O)CCC=C1Br + O (water) → O=S1(=O)CCC=C1O + Br (hydrogen bromide)
Broken: C-Br in O=S1(=O)CCC=C1Br 348, O-H in O (water) 496
Formed: C-O in O=S1(=O)CCC=C1O 475, Br-H in Br (hydrogen bromide) 365
ΔH = 844 - 840 = 4 kJ/mol

NCc1cscn1 + Cl (hydrogen chloride) → NCl + Cc1cscn1
Broken: N-C in NCc1cscn1 313, Cl-H in Cl (hydrogen chloride) 431
Formed: N-Cl in NCl 256, C-H in Cc1cscn1 380
ΔH = 744 - 636 = 108 kJ/mol

O=CCCF + OO (hydrogen peroxide) → OCCF + O=CO (formic acid)
Broken: C-C in O=CCCF 350, O-O in OO (hydrogen peroxide) 210
Formed: C-O in OCCF 400, C-O in O=CO (formic acid) 457
ΔH = 560 - 857 = -297 kJ/mol